Computed tautomeric equilibria (isolated molecules, 298.15 K, ±1.4 kJ/mol):

| tautomer A | tautomer B | ΔH (A to B) (kJ/mol) | ΔG (A to B) (kJ/mol) | B at equilibrium (%) |
| --- | --- | --- | --- | --- |
| OC1=CC(Br)CO1 | O=C1CC(Br)CO1 | -82 | -81 | >99 |